Reaction thermochemistry (calculated, gas phase, 298.15 K, from a machine-learned potential, ±0.02 eV)

reaction	heat of reaction (eV)	ΔG (eV)
NC(=S)CCO ⇌ NC(=S)CC=O + [H][H] (hydrogen)	0.832	0.445
NC(=S)CCO + C (methane) ⇌ CCC(N)=S + CO (methanol)	0.364	0.249
NC(=S)CCO + C (methane) ⇌ CCCO (1-propanol) + NC=S	0.446	0.336
NC(=S)CCO + ClCl (chlorine) ⇌ NC(=S)CC(O)Cl + Cl (hydrogen chloride)	-1.474	-1.431
NC(=S)CCO ⇌ C=CC(N)=S + O (water)	0.439	-0.059
NC(=S)CCO + ClCl (chlorine) ⇌ NC(=S)C(Cl)CO + Cl (hydrogen chloride)	-1.252	-1.211
NCC(=S)Br + Cl (hydrogen chloride) ⇌ NCC(=S)Cl + Br (hydrogen bromide)	0.060	0.060
NCC(=S)Br + C (methane) ⇌ CC(=S)Br + CN (methylamine)	0.191	0.111
NCC(=S)Br + C (methane) ⇌ CCN (ethylamine) + S=CBr	0.377	0.301
NCC(=S)Br + ClCl (chlorine) ⇌ NC(Cl)C(=S)Br + Cl (hydrogen chloride)	-1.339	-1.299